**Reaction enthalpies from bond strengths, computed (isolated molecules, 298.15 K, bond dissociation enthalpies in kJ/mol, ±2 kJ/mol)**

N#CC(O)(CBr)c1ccc(Cl)cc1 + Cl -> N#CC(O)(CCl)c1ccc(Cl)cc1 + Br; broken C-Br in N#CC(O)(CBr)c1ccc(Cl)cc1 302, Cl-H in Cl 431; formed C-Cl in N#CC(O)(CCl)c1ccc(Cl)cc1 359, Br-H in Br 365; ΔH 733 - 724 = 9 kJ/mol